Bond dissociation enthalpies, calculated (isolated molecules, 298.15 K, machine-learned potential, ±0.5 kcal/mol):

**CSC(C#N)CCl**

bond	radicals formed	bond dissociation enthalpy (kcal/mol)
C-C	CS[CH]CCl + [C]#N	107.6
C-H	CSC(C#N)[CH]Cl + hydrogen atom ([H])	97.4
C-H	[CH2]SC(C#N)CCl + hydrogen atom ([H])	95.2
C-H	CS[C](C#N)CCl + hydrogen atom ([H])	83.0
C-Cl	[CH2]C(C#N)SC + chlorine atom ([Cl])	82.5
C-S	methyl radical ([CH3]) + N#CC([S])CCl	77.0
C-C	CS[CH]C#N + [CH2]Cl	70.2
C-S	C[S] + N#C[CH]CCl	64.0

**CCNC(=O)c1cccc(C(=O)OC)c1**

bond	radicals formed	bond dissociation enthalpy (kcal/mol)
C-H	CCNC(=O)c1cc[c]c(C(=O)OC)c1 + hydrogen atom ([H])	113.9
C-H	CCNC(=O)c1c[c]cc(C(=O)OC)c1 + hydrogen atom ([H])	113.1
C-H	CCNC(=O)c1[c]c(C(=O)OC)ccc1 + hydrogen atom ([H])	112.6
C-H	CCNC(=O)c1[c]ccc(C(=O)OC)c1 + hydrogen atom ([H])	111.5
C-C	CCNC(=O)c1c[c]ccc1 + CO[C]=O	108.2
N-H	CC[N]C(=O)c1cccc(C(=O)OC)c1 + hydrogen atom ([H])	106.9
C-H	[CH2]CNC(=O)c1cccc(C(=O)OC)c1 + hydrogen atom ([H])	102.4
C-C	CCN[C]=O + COC(=O)c1c[c]ccc1	101.6
C-O	CCNC(=O)c1cccc([C]=O)c1 + methoxy radical (C[O])	101.0
C-H	[CH2]OC(=O)c1cccc(C(=O)NCC)c1 + hydrogen atom ([H])	99.3
C-N	CC[NH] + COC(=O)c1cccc([C]=O)c1	97.0
C-N	ethyl radical ([CH2]C) + COC(=O)c1cccc(C([NH])=O)c1	94.9
C-H	C[CH]NC(=O)c1cccc(C(=O)OC)c1 + hydrogen atom ([H])	92.3
C-O	CCNC(=O)c1cccc(C([O])=O)c1 + methyl radical ([CH3])	88.1
C-C	methyl radical ([CH3]) + [CH2]NC(=O)c1cccc(C(=O)OC)c1	83.3